**Calculated reaction enthalpies from bond strengths (gas phase, 298.15 K, bond dissociation enthalpies in kcal/mol, ±0.5 kcal/mol)**

CCc1ccc(CO)nc1 + S -> CCc1ccc(S)nc1 + CO; broken C-C in CCc1ccc(CO)nc1 98.0, S-H in S 90.9; formed C-S in CCc1ccc(S)nc1 85.0, C-H in CO 96.0; ΔH 188.9 - 181.0 = 7.9 kcal/mol